## Conformers (calculated, isolated molecules, atoms numbered as in the SMILES, hydrogens last, machine-learned potential, ±0.004 eV)

### C=CC[N@]1C[C@@H]1c1ccco1

conformer	shape	ΔE (eV)
1	C1-C2-C3-N4 -121°; C2-C3-N4-C5 154°; C5-C6-C7-C8 171°	0.000
2	C1-C2-C3-N4 123°; C2-C3-N4-C5 -90°; C5-C6-C7-C8 -179°	0.010
3	C1-C2-C3-N4 3°; C2-C3-N4-C5 158°; C5-C6-C7-C8 -177°	0.013
4	C1-C2-C3-N4 -1°; C2-C3-N4-C5 -89°; C5-C6-C7-C8 25°	0.014

### C=CC[N@]1C[C@H]1c1ccncc1

conformer	shape	ΔE (eV)
1	C1-C2-C3-N4 0°; C2-C3-N4-C5 153°; C5-C6-C7-C8 -128°	0.000
2	C1-C2-C3-N4 -124°; C2-C3-N4-C5 154°; C5-C6-C7-C8 -128°	0.016
3	C1-C2-C3-N4 124°; C2-C3-N4-C5 -86°; C5-C6-C7-C8 -126°	0.021
4	C1-C2-C3-N4 -2°; C2-C3-N4-C5 -87°; C5-C6-C7-C8 -125°	0.024

### C=CN1C[C@H]1C(=O)OC

conformer	shape	ΔE (eV)
1	C1-C2-N3-C4 45°; C4-C5-C6-O7 -161°; C5-C6-O8-C9 177°	0.000
2	C1-C2-N3-C4 168°; C4-C5-C6-O7 21°; C5-C6-O8-C9 180°	0.020

### C=CN1C[C@H]1CC#N

conformer	shape	ΔE (eV)
1	C1-C2-N3-C4 -147°; C4-C5-C6-C7 -90°	0.000
2	C1-C2-N3-C4 -146°; C4-C5-C6-C7 153°	0.019
3	C1-C2-N3-C4 -133°; C4-C5-C6-C7 -90°	0.043
4	C1-C2-N3-C4 -132°; C4-C5-C6-C7 161°	0.044
5	C1-C2-N3-C4 115°; C4-C5-C6-C7 -96°	0.188

### C=CN1C[C@H]1N

conformer	shape	ΔE (eV)
1	C1-C2-N3-C4 -38°; C4-C5-N6-H13 152°	0.000
2	C1-C2-N3-C4 37°; C4-C5-N6-H13 32°	0.057
3	C1-C2-N3-C4 -150°; C4-C5-N6-H13 32°	0.095
4	C1-C2-N3-C4 45°; C4-C5-N6-H13 169°	0.128
5	C1-C2-N3-C4 156°; C4-C5-N6-H13 159°	0.211

### C=CN1C[C@H]1c1ccc(C#N)cc1

conformer	shape	ΔE (eV)
1	C1-C2-N3-C4 -151°; C4-C5-C6-C7 -128°	0.000
2	C1-C2-N3-C4 44°; C4-C5-C6-C7 -165°	0.019
3	C1-C2-N3-C4 159°; C4-C5-C6-C7 145°	0.152